**Bond dissociation enthalpy by substituent, computed (gas phase, 298.15 K, ±0.5 kcal/mol)**

substituent	molecule	product	bond dissociation enthalpy (kcal/mol)
acetyl	CC(=O)CC(N)CC=O	CC(=O)[CH]C(N)CC=O + [H]	92.7
amino	NCC(N)CC=O	N[CH]C(N)CC=O + [H]	93.2
cyclopropyl	NC(CC=O)CC1CC1	NC([CH]C1CC1)CC=O + [H]	98.4
isopropyl	CC(C)CC(N)CC=O	CC(C)[CH]C(N)CC=O + [H]	99.3
H	CC(N)CC=O	[CH2]C(N)CC=O + [H]	102.3

substituent	molecule	product	bond dissociation enthalpy (kcal/mol)
tert-butyl	C=Cc1cccc(C(C)(C)C)c1	C=Cc1cc[c]c(C(C)(C)C)c1 + [H]	111.6
vinyl	C=Cc1cccc(C=C)c1	C=Cc1[c]ccc(C=C)c1 + [H]	112.5
mercapto	C=Cc1cccc(S)c1	C=Cc1cc[c]c(S)c1 + [H]	113.1
amino	C=Cc1cccc(N)c1	C=Cc1cc[c]c(N)c1 + [H]	113.4
cyanomethyl	C=Cc1cccc(CC#N)c1	C=Cc1cc[c]c(CC#N)c1 + [H]	113.5

substituent	molecule	product	bond dissociation enthalpy (kcal/mol)
acetamido	CC(=O)NCC(=O)Nc1cccc(O)c1	CC(=O)NCC(=O)Nc1cc[c]c(O)c1 + [H]	114.7
methylsulfonyl	CS(=O)(=O)CC(=O)Nc1cccc(O)c1	CS(=O)(=O)CC(=O)Nc1cc[c]c(O)c1 + [H]	114.7
amino	NCC(=O)Nc1cccc(O)c1	NCC(=O)Nc1cc[c]c(O)c1 + [H]	114.8
fluoro	O=C(CF)Nc1cccc(O)c1	O=C(CF)Nc1cc[c]c(O)c1 + [H]	114.8
chloro	O=C(CCl)Nc1cccc(O)c1	O=C(CCl)Nc1cc[c]c(O)c1 + [H]	114.8